**Computed conformers of C#CCC(=O)OC(=O)CC(=O)O (isolated molecules, atoms numbered as in the SMILES, hydrogens last, ±0.4 kJ/mol)**

conformer: shape, ΔE (kJ/mol)
- 1: C2-C3-C4-O5 7°; C3-C4-O6-C7 -156°; C4-O6-C7-O8 -159°; O6-C7-C9-C10 46°; C7-C9-C10-O11 -4°, 0.0
- 2: C2-C3-C4-O5 -13°; C3-C4-O6-C7 49°; C4-O6-C7-O8 18°; O6-C7-C9-C10 78°; C7-C9-C10-O11 2°, 4.3
- 3: C2-C3-C4-O5 139°; C3-C4-O6-C7 -45°; C4-O6-C7-O8 -14°; O6-C7-C9-C10 77°; C7-C9-C10-O11 8°, 7.0
- 4: C2-C3-C4-O5 -134°; C3-C4-O6-C7 42°; C4-O6-C7-O8 7°; O6-C7-C9-C10 68°; C7-C9-C10-O11 20°, 8.1
- 5: C2-C3-C4-O5 2°; C3-C4-O6-C7 172°; C4-O6-C7-O8 153°; O6-C7-C9-C10 -156°; C7-C9-C10-O11 -108°, 11.5